**Computed vibrations of CC(=O)CCSCF, C5H9FOS (isolated molecules, harmonic)**

Frequencies (harmonic, cm-1): 68, 82, 111, 130, 141, 225, 288, 302, 390, 446, 465, 591, 670, 753, 773, 848, 900, 964, 992, 998, 1044, 1072, 1184, 1217, 1238, 1275, 1320, 1362, 1380, 1405, 1452, 1459, 1474, 1476, 1487, 1775, 3022, 3046, 3072, 3085, 3094, 3119, 3129, 3159, 3166
Zero-point energy: 85.3 kcal/mol
Entropy at 298.15 K (vibrations below 60 cm^-1 counted as 60): 403.3 J/(mol K)
Rotational constants (GHz): 2.490, 1.287, 1.045